Distorted molecules: calculated positions (Å), displacements from the relaxed shape (Å), forces (kcal/mol/Å, ±0.2) and work on the way back, half of force times distance (kcal/mol); atoms in the order of the SMILES, hydrogens last

**CSCC[C@H](Br)[S@@](C)=O**

atom x y z dx dy dz Fx Fy Fz work
C1 -0.451 2.323 1.443 -0.018 -0.065 -0.032 -17.6 85.9 93.1 4.1
S2 -1.056 0.841 2.133 0.009 0.006 -0.004 -13.4 -19.8 12.3 0.1
C3 0.453 -0.113 2.153 0.015 0.050 0.078 -104.7 -104.5 -137.5 8.8
C4 1.032 -0.344 0.627 0.014 0.009 -0.051 19.7 -36.2 47.1 1.2
C5 0.087 -0.988 -0.355 0.047 -0.025 -0.055 -62.8 52.3 36.8 3.1
Br6 -0.243 -2.774 0.153 0.048 0.060 0.057 -2.8 -24.3 -1.2 0.8
S7 0.738 -0.818 -2.002 0.025 0.002 -0.014 -14.1 -57.9 -12.6 0.1
C8 -0.806 -1.231 -2.837 -0.014 0.021 0.027 82.8 -64.4 -70.4 2.2
O9 0.950 0.587 -2.218 0.053 -0.053 -0.034 9.3 57.0 -4.6 1.2
H10 -1.286 3.160 1.590 -0.047 0.047 0.028 37.6 -42.2 -5.0 1.9
H11 -0.258 2.305 0.447 -0.104 0.007 0.021 19.7 -6.1 -66.1 1.7
H12 0.441 2.699 2.079 0.024 -0.035 0.019 -28.9 -12.3 -29.8 0.4
H13 0.172 -1.138 2.523 0.012 -0.014 0.013 6.9 25.1 -2.6 0.2
H14 1.157 0.273 2.666 -0.033 -0.016 -0.055 109.9 64.8 86.7 4.7
H15 1.909 -1.092 0.701 -0.005 -0.117 -0.035 -21.2 33.6 1.4 1.9
H16 1.356 0.597 0.228 0.037 -0.014 -0.036 7.3 10.1 -4.0 -0.1
H17 -0.967 -0.449 -0.257 -0.042 0.008 0.013 47.4 -21.2 -10.7 1.1
H18 -1.542 -0.592 -2.635 0.021 -0.055 -0.049 -65.6 60.8 27.6 3.0
H19 -1.063 -2.276 -2.626 0.021 -0.004 0.000 0.3 7.2 -2.2 0.0
H20 -0.545 -1.116 -3.962 0.014 0.046 -0.041 -9.9 -8.0 41.7 1.1

Sum of the work: 37.8 kcal/mol. Energy above the relaxed shape: 37.3 kcal/mol

**N#CC[C@H]1CC[C@H](c2ccc(C(F)(F)F)cc2)C1**

atom x y z dx dy dz Fx Fy Fz work
N1 -4.560 -2.472 -1.391 0.006 0.010 -0.019 19.9 -10.8 8.0 0.1
C2 -3.533 -2.899 -1.041 -0.004 -0.027 -0.001 -18.9 16.7 -11.0 0.2
C3 -2.195 -3.325 -0.630 0.003 -0.003 -0.001 -1.0 8.3 7.1 0.0
C4 -1.140 -2.197 -0.743 0.013 0.019 0.034 -11.3 -24.3 -47.4 1.1
C5 -0.976 -1.680 -2.205 0.023 -0.019 -0.014 -13.4 4.3 18.7 0.3
C6 -0.195 -0.400 -1.949 -0.014 -0.005 0.013 11.6 9.1 -25.1 0.3
C7 -0.746 0.225 -0.639 0.024 0.003 0.033 -31.1 4.0 -50.8 1.2
C8 0.281 0.948 0.108 0.022 -0.010 -0.035 -5.1 36.5 20.7 0.6
C9 1.284 0.266 0.764 -0.012 0.003 -0.009 31.7 9.5 21.1 0.3
C10 2.246 0.920 1.543 -0.015 -0.011 0.032 -12.5 22.1 -16.7 0.3
C11 2.187 2.348 1.617 -0.014 0.031 -0.010 27.6 -68.6 12.8 1.3
C12 3.194 3.029 2.437 -0.011 -0.006 -0.039 15.8 8.1 52.0 1.1
F13 2.814 3.080 3.755 0.000 -0.014 -0.005 -5.0 -7.0 -10.2 -0.1
F14 4.406 2.456 2.477 0.009 0.030 0.011 -4.8 -10.6 -11.7 0.2
F15 3.391 4.280 2.108 -0.006 -0.015 0.035 0.0 25.5 -17.6 0.5
C16 1.192 3.019 1.015 0.011 -0.007 0.008 -43.3 48.9 -27.0 0.5
C17 0.210 2.343 0.266 -0.010 -0.001 -0.003 2.1 0.1 -11.2 0.0
C18 -1.425 -0.951 0.033 0.013 0.018 -0.038 -4.3 -11.1 70.7 1.5
H19 -2.282 -3.640 0.404 -0.023 0.017 -0.003 1.7 -3.9 5.3 0.1
H20 -1.938 -4.201 -1.220 -0.008 -0.013 0.016 5.3 0.4 -1.3 0.0
H21 -0.195 -2.652 -0.490 -0.001 -0.007 -0.019 9.7 -1.6 9.8 0.1
H22 -1.970 -1.419 -2.573 0.013 -0.008 0.021 -1.7 -1.7 -3.3 0.0
H23 -0.530 -2.401 -2.899 -0.008 -0.036 -0.025 1.7 6.0 6.0 0.2
H24 -0.194 0.300 -2.819 0.019 -0.001 -0.021 -1.5 -9.3 17.0 0.2
H25 0.838 -0.671 -1.774 -0.027 -0.012 0.020 10.2 -0.8 -0.1 0.1
H26 -1.525 0.947 -0.953 0.020 0.011 -0.001 7.3 -6.0 6.7 0.0
H27 1.359 -0.789 0.659 0.009 0.026 -0.027 -0.6 -17.5 -0.4 0.2
H28 3.052 0.374 2.022 -0.006 -0.008 0.030 -3.9 2.3 -0.8 0.0
H29 1.137 4.134 1.092 -0.002 0.033 -0.004 2.1 -27.3 -1.6 0.4
H30 -0.570 2.915 -0.280 0.004 0.016 -0.067 13.4 -10.8 14.2 0.5
H31 -1.078 -1.083 1.104 -0.006 -0.010 0.013 -4.1 5.1 -24.0 0.2
H32 -2.505 -0.820 0.165 0.011 -0.016 0.038 2.3 4.5 -9.8 0.2

Sum of the work: 11.7 kcal/mol. Energy above the relaxed shape: 11.6 kcal/mol

**CS(=O)(=O)CC(C#N)C#N**

atom x y z dx dy dz Fx Fy Fz work
C1 1.659 -0.285 -1.344 0.000 0.000 0.000 -37.6 -108.4 -84.6 0.0
S2 -0.096 -0.380 -1.451 0.000 0.000 0.000 -1.4 -2.4 -1.7 0.0
O3 -0.605 0.905 -1.835 0.000 0.000 0.000 0.7 -0.2 0.3 0.0
O4 -0.432 -1.556 -2.193 0.000 0.000 0.000 -0.2 0.9 0.5 0.0
C5 -0.670 -0.673 0.223 0.000 0.000 0.000 0.1 0.5 -0.1 0.0
C6 -0.849 0.623 1.030 0.000 0.000 0.000 -0.2 -0.5 0.1 0.0
C7 0.440 1.236 1.372 0.000 0.000 0.000 1.5 0.5 -0.1 0.0
N8 1.481 1.687 1.596 0.000 0.000 0.000 -0.8 -0.6 -0.4 0.0
C9 -1.619 0.344 2.249 0.000 0.000 0.000 0.0 0.2 0.1 0.0
N10 -2.240 0.090 3.189 0.000 0.000 0.000 0.0 -0.1 0.0 0.0
H11 1.918 0.441 -0.775 -0.034 -0.098 -0.076 39.8 112.8 88.4 9.6
H12 1.991 -0.105 -2.364 0.000 0.000 0.000 -0.7 -1.7 -0.8 0.0
H13 2.043 -1.236 -0.986 0.000 0.000 0.000 -0.8 -0.6 -1.5 0.0
H14 -1.642 -1.143 0.078 0.000 0.000 0.000 -0.1 -0.2 -0.1 0.0
H15 -0.008 -1.380 0.717 0.000 0.000 0.000 0.0 0.0 0.0 0.0
H16 -1.406 1.333 0.416 0.000 0.000 0.000 -0.2 0.2 -0.1 0.0

Sum of the work: 9.6 kcal/mol. Energy above the relaxed shape: 8.4 kcal/mol

**CC#C[C@H]1N[C@H]1c1ccc(C)cc1**

atom x y z dx dy dz Fx Fy Fz work
C1 -0.577 3.578 1.112 -0.004 -0.007 0.046 7.9 10.9 -72.4 1.7
C2 -0.126 2.910 -0.209 0.009 0.000 -0.058 -64.7 96.4 185.5 5.7
C3 0.220 2.339 -1.141 -0.002 0.001 0.011 43.4 -69.7 -113.4 0.7
C4 0.645 1.644 -2.283 -0.004 0.009 0.050 18.6 -31.7 -63.0 1.8
N5 1.987 0.977 -2.350 0.025 0.029 -0.016 -27.6 -12.7 6.0 0.6
C6 0.760 0.106 -2.301 0.024 -0.040 0.008 10.1 63.8 1.8 1.1
C7 0.357 -0.615 -1.104 0.011 0.002 -0.013 8.3 -15.3 34.1 0.2
C8 -1.014 -0.738 -0.739 -0.013 0.011 0.011 30.8 -4.4 -6.8 0.3
C9 -1.369 -1.477 0.352 0.008 -0.008 -0.022 1.4 -9.0 25.0 0.2
C10 -0.388 -2.092 1.194 0.035 -0.011 0.005 -29.9 6.4 -7.5 0.6
C11 -0.816 -2.862 2.399 0.024 0.017 0.007 -23.6 -22.0 -9.8 0.5
C12 0.931 -1.959 0.888 0.012 -0.013 0.043 30.8 31.4 -45.7 1.0
C13 1.334 -1.175 -0.277 0.034 0.050 0.007 -28.5 -29.3 24.2 1.1
H14 -0.956 2.857 1.797 -0.003 -0.006 0.011 -3.5 -11.5 10.6 -0.1
H15 0.267 4.136 1.508 0.015 0.010 -0.019 -1.9 -2.5 4.9 0.1
H16 -1.374 4.306 0.835 -0.008 0.009 -0.010 11.8 -12.3 9.8 0.2
H17 0.452 2.108 -3.271 0.037 -0.004 0.003 -4.1 -5.5 20.2 0.0
H18 2.324 0.988 -1.405 -0.005 -0.013 -0.016 11.1 1.5 12.7 0.1
H19 0.570 -0.356 -3.227 0.027 -0.001 0.022 -6.1 -10.4 -23.0 0.3
H20 -1.750 -0.251 -1.331 0.003 0.016 0.030 -11.2 6.4 -9.3 0.1
H21 -2.426 -1.552 0.626 0.000 0.000 -0.003 9.1 -1.0 -1.5 0.0
H22 -1.149 -3.895 2.117 0.030 -0.021 0.019 3.4 19.0 3.6 0.1
H23 0.003 -2.997 3.077 0.017 0.005 -0.012 7.9 2.1 11.5 0.0
H24 -1.665 -2.372 2.895 -0.003 0.023 -0.023 8.1 -4.2 -0.3 0.1
H25 1.695 -2.439 1.485 0.018 -0.029 0.022 -0.4 1.8 1.5 0.0
H26 2.381 -1.119 -0.548 0.031 0.023 -0.011 -1.2 1.6 1.4 0.0

Sum of the work: 16.4 kcal/mol. Energy above the relaxed shape: 16.4 kcal/mol